Calculated enthalpies of isomers (isolated molecules, 298.15 K, ±0.2 kcal/mol):

C8H10O4S

{"isomer": "C#CC[C@@H](O)/C=C/C(=O)S(C)(=O)=O", "enthalpy_above_the_lowest_of_these_kcal_per_mol": 0.0}
{"isomer": "C#CC[C@@H](O)/C=C\\C(=O)S(C)(=O)=O", "enthalpy_above_the_lowest_of_these_kcal_per_mol": 2.2}

C13H24S

{"isomer": "CC(C)(C)[C@@H]1SCC[C@@H]2CCCC[C@@H]21", "enthalpy_above_the_lowest_of_these_kcal_per_mol": 0.0}
{"isomer": "CC(C)(C)[C@@H]1SCC[C@H]2CCCC[C@H]21", "enthalpy_above_the_lowest_of_these_kcal_per_mol": 2.5}
{"isomer": "CC(C)(C)[C@@H]1SCC[C@@H]2CCCC[C@H]21", "enthalpy_above_the_lowest_of_these_kcal_per_mol": 2.0}
{"isomer": "CC(C)(C)[C@@H]1SCC[C@H]2CCCC[C@@H]21", "enthalpy_above_the_lowest_of_these_kcal_per_mol": 4.9}

C7H10O5S

{"isomer": "CC(=O)OC(=O)/C=C\\[C@@H](O)[S@@](C)=O", "enthalpy_above_the_lowest_of_these_kcal_per_mol": 0.1}
{"isomer": "CC(=O)OC(=O)/C=C/[C@@H](O)[S@](C)=O", "enthalpy_above_the_lowest_of_these_kcal_per_mol": 0.0}
{"isomer": "CC(=O)OC(=O)/C=C\\[C@@H](O)[S@](C)=O", "enthalpy_above_the_lowest_of_these_kcal_per_mol": 2.2}
{"isomer": "CC(=O)OC(=O)/C=C/[C@@H](O)[S@@](C)=O", "enthalpy_above_the_lowest_of_these_kcal_per_mol": 1.5}

C6H9BrO2

{"isomer": "CC/C=C/C(=O)OCBr", "enthalpy_above_the_lowest_of_these_kcal_per_mol": 0.0}
{"isomer": "CC/C=C\\C(=O)OCBr", "enthalpy_above_the_lowest_of_these_kcal_per_mol": 1.4}